Tautomers (calculated, gas phase, 298.15 K, ±1.9 kJ/mol)

tautomer A                 tautomer B               ΔH (A to B) (kJ/mol)  ΔG (A to B) (kJ/mol)
CC(O)=CC(O)Br              CC(=O)CC(O)Br            -43                   -42
C=C(O)CC(O)Br              CC(=O)CC(O)Br            -53                   -55
CS(=O)(=O)C1=C(O)CCC(F)C1  CS(=O)(=O)C1CC(F)CCC1=O  -5                    -6
CS(=O)(=O)C1CC(F)CC=C1O    CS(=O)(=O)C1CC(F)CCC1=O  -28                   -29
CC(C)C=C(O)NCC=O           CC(C)CC(=O)NCC=O         -109                  -110
CC(C)CC(O)=NCC=O           CC(C)CC(=O)NCC=O         -64                   -67
CC(C)C=C(O)NC=CO           CC(C)CC(=O)NCC=O         -133                  -135
CC(C)CC(=O)NC=CO           CC(C)CC(=O)NCC=O         -22                   -27